**Bond dissociation enthalpies (computed, isolated molecules, 298.15 K, machine-learned potential, ±2 kJ/mol)**

COC1COSC1Cc1cc(Cc2ncno2)c(C(=O)O)cn1

bond: radicals formed; bond dissociation enthalpy (kJ/mol)
C-O: methyl radical ([CH3]) + [O]C1COSC1Cc1cc(Cc2ncno2)c(C(=O)O)cn1; 353.9
C-O: methoxy radical (C[O]) + O=C(O)c1cnc(CC2[CH]COS2)cc1Cc1ncno1; 358.5
C-C: COC1[CH]SOC1 + [CH2]c1cc(Cc2ncno2)c(C(=O)O)cn1; 291.6
C-C: [CH2]C1SOCC1OC + O=C(O)c1cn[c]cc1Cc1ncno1; 423.0
C-C: COC1COSC1Cc1c[c]c(C(=O)O)cn1 + [CH2]c1ncno1; 396.0
C-C: [CH2]c1cc(CC2SOCC2OC)ncc1C(=O)O + [c]1ncno1; 427.5
C-C: COC1COSC1Cc1cc(Cc2ncno2)[c]cn1 + O=[C]O; 450.7
C-O: COC1COSC1Cc1cc(Cc2ncno2)c([C]=O)cn1 + hydroxyl radical ([OH]); 457.6
C-H: [CH2]OC1COSC1Cc1cc(Cc2ncno2)c(C(=O)O)cn1 + hydrogen atom ([H]); 404.0
C-H: CO[C]1COSC1Cc1cc(Cc2ncno2)c(C(=O)O)cn1 + hydrogen atom ([H]); 397.2
C-H: COC1[CH]OSC1Cc1cc(Cc2ncno2)c(C(=O)O)cn1 + hydrogen atom ([H]); 400.0
C-H: COC1COS[C]1Cc1cc(Cc2ncno2)c(C(=O)O)cn1 + hydrogen atom ([H]); 375.6
C-H: COC1COSC1[CH]c1cc(Cc2ncno2)c(C(=O)O)cn1 + hydrogen atom ([H]); 372.3
C-H: COC1COSC1Cc1[c]c(Cc2ncno2)c(C(=O)O)cn1 + hydrogen atom ([H]); 476.4
C-H: COC1COSC1Cc1cc([CH]c2ncno2)c(C(=O)O)cn1 + hydrogen atom ([H]); 373.0
C-H: COC1COSC1Cc1cc(Cc2n[c]no2)c(C(=O)O)cn1 + hydrogen atom ([H]); 496.0
O-H: COC1COSC1Cc1cc(Cc2ncno2)c(C([O])=O)cn1 + hydrogen atom ([H]); 462.4
C-H: COC1COSC1Cc1cc(Cc2ncno2)c(C(=O)O)[c]n1 + hydrogen atom ([H]); 453.2

CC(=O)CC(=O)OC(=O)CBr

C-C: methyl radical ([CH3]) + O=[C]CC(=O)OC(=O)CBr; 363.3
C-C: acetyl radical (C[C]=O) + [CH2]C(=O)OC(=O)CBr; 328.7
C-C: [CH2]C(C)=O + O=[C]OC(=O)CBr; 355.5
C-O: CC(=O)C[C]=O + [O]C(=O)CBr; 381.8
C-O: CC(=O)CC([O])=O + O=[C]CBr; 374.9
C-C: CC(=O)CC(=O)O[C]=O + [CH2]Br; 365.5
C-Br: [CH2]C(=O)OC(=O)CC(C)=O + bromine atom ([Br]); 261.5
C-H: [CH2]C(=O)CC(=O)OC(=O)CBr + hydrogen atom ([H]); 405.0
C-H: CC(=O)[CH]C(=O)OC(=O)CBr + hydrogen atom ([H]); 391.2
C-H: CC(=O)CC(=O)OC(=O)[CH]Br + hydrogen atom ([H]); 387.6

NCCNC(=O)NCc1ccccc1

C-N: amino radical ([NH2]) + [CH2]CNC(=O)NCc1ccccc1; 368.5
C-C: [CH2]N + [CH2]NC(=O)NCc1ccccc1; 329.2
C-N: [CH2]CN + [NH]C(=O)NCc1ccccc1; 388.9
C-N: [NH]CCN + O=[C]NCc1ccccc1; 397.4
C-N: NCCN[C]=O + [NH]Cc1ccccc1; 395.3
C-N: [NH]C(=O)NCCN + benzyl radical ([CH2]c1ccccc1); 328.3
C-C: [CH2]NC(=O)NCCN + phenyl radical ([c]1ccccc1); 404.1
N-H: [NH]CCNC(=O)NCc1ccccc1 + hydrogen atom ([H]); 416.5
C-H: N[CH]CNC(=O)NCc1ccccc1 + hydrogen atom ([H]); 381.6
C-H: NC[CH]NC(=O)NCc1ccccc1 + hydrogen atom ([H]); 387.3
N-H: NCC[N]C(=O)NCc1ccccc1 + hydrogen atom ([H]); 431.2
N-H: NCCNC(=O)[N]Cc1ccccc1 + hydrogen atom ([H]); 426.8
C-H: NCCNC(=O)N[CH]c1ccccc1 + hydrogen atom ([H]); 345.1
C-H: NCCNC(=O)NCc1[c]cccc1 + hydrogen atom ([H]); 469.9
C-H: NCCNC(=O)NCc1c[c]ccc1 + hydrogen atom ([H]); 470.2
C-H: NCCNC(=O)NCc1cc[c]cc1 + hydrogen atom ([H]); 471.4

CC(=O)Oc1nc2ccc(N(C)C)cc2[nH]1

C-C: methyl radical ([CH3]) + CN(C)c1ccc2nc(O[C]=O)[nH]c2c1; 401.1
C-O: acetyl radical (C[C]=O) + CN(C)c1ccc2nc([O])[nH]c2c1; 252.3
C-O: CC([O])=O + CN(C)c1ccc2n[c][nH]c2c1; 443.5
C-N: CC(=O)Oc1nc2cc[c]cc2[nH]1 + C[N]C; 392.0
C-N: C[N]c1ccc2nc(OC(C)=O)[nH]c2c1 + methyl radical ([CH3]); 282.1
C-H: [CH2]C(=O)Oc1nc2ccc(N(C)C)cc2[nH]1 + hydrogen atom ([H]); 410.1
C-H: CC(=O)Oc1nc2[c]cc(N(C)C)cc2[nH]1 + hydrogen atom ([H]); 477.8
C-H: CC(=O)Oc1nc2c[c]c(N(C)C)cc2[nH]1 + hydrogen atom ([H]); 466.4
C-H: [CH2]N(C)c1ccc2nc(OC(C)=O)[nH]c2c1 + hydrogen atom ([H]); 376.4
C-H: CC(=O)Oc1nc2ccc(N(C)C)[c]c2[nH]1 + hydrogen atom ([H]); 472.4
N-H: CC(=O)OC1=Nc2ccc(N(C)C)cc2[N]1 + hydrogen atom ([H]); 370.1

Clc1ncsn1

C-Cl: chlorine atom ([Cl]) + [c]1ncsn1; 400.0
C-H: Clc1n[c]sn1 + hydrogen atom ([H]); 474.3

CC(=O)Oc1cc(C)ccn1

C-C: methyl radical ([CH3]) + Cc1ccnc(O[C]=O)c1; 385.1
C-O: acetyl radical (C[C]=O) + Cc1ccnc([O])c1; 336.2
C-O: CC([O])=O + Cc1c[c]ncc1; 411.9
C-C: CC(=O)Oc1c[c]ccn1 + methyl radical ([CH3]); 435.7
C-H: [CH2]C(=O)Oc1cc(C)ccn1 + hydrogen atom ([H]); 412.5
C-H: CC(=O)Oc1[c]c(C)ccn1 + hydrogen atom ([H]); 476.4
C-H: [CH2]c1ccnc(OC(C)=O)c1 + hydrogen atom ([H]); 381.3
C-H: CC(=O)Oc1cc(C)[c]cn1 + hydrogen atom ([H]); 477.8
C-H: CC(=O)Oc1cc(C)c[c]n1 + hydrogen atom ([H]); 453.3

COc1ccc(C(Cc2cccs2)C(=O)O)cc1

C-O: methyl radical ([CH3]) + [O]c1ccc(C(Cc2cccs2)C(=O)O)cc1; 270.5
C-O: methoxy radical (C[O]) + O=C(O)C(Cc1cccs1)c1cc[c]cc1; 426.5
C-C: COc1cc[c]cc1 + O=C(O)[CH]Cc1cccs1; 409.2
C-C: COc1ccc([CH]C(=O)O)cc1 + [CH2]c1cccs1; 242.4
C-C: [CH2]C(C(=O)O)c1ccc(OC)cc1 + [c]1cccs1; 458.9
C-C: COc1ccc([CH]Cc2cccs2)cc1 + O=[C]O; 337.0
C-O: COc1ccc(C([C]=O)Cc2cccs2)cc1 + hydroxyl radical ([OH]); 456.5
C-H: [CH2]Oc1ccc(C(Cc2cccs2)C(=O)O)cc1 + hydrogen atom ([H]); 408.7
C-H: COc1[c]cc(C(Cc2cccs2)C(=O)O)cc1 + hydrogen atom ([H]); 470.8
C-H: COc1c[c]c(C(Cc2cccs2)C(=O)O)cc1 + hydrogen atom ([H]); 471.5
C-H: COc1ccc([C](Cc2cccs2)C(=O)O)cc1 + hydrogen atom ([H]); 355.7
C-H: COc1ccc(C([CH]c2cccs2)C(=O)O)cc1 + hydrogen atom ([H]); 367.5
C-H: COc1ccc(C(Cc2[c]ccs2)C(=O)O)cc1 + hydrogen atom ([H]); 482.7
C-H: COc1ccc(C(Cc2c[c]cs2)C(=O)O)cc1 + hydrogen atom ([H]); 482.1
C-H: COc1ccc(C(Cc2cc[c]s2)C(=O)O)cc1 + hydrogen atom ([H]); 491.9
O-H: COc1ccc(C(Cc2cccs2)C([O])=O)cc1 + hydrogen atom ([H]); 458.5

COc1ccc(C(=O)N=[N+]=[N-])cc1

C-O: methyl radical ([CH3]) + [N-]=[N+]=NC(=O)c1ccc([O])cc1; 281.4
C-O: methoxy radical (C[O]) + [N-]=[N+]=NC(=O)c1cc[c]cc1; 432.2
C-C: COc1cc[c]cc1 + [N-]=[N+]=N[C]=O; 447.3
C-N: COc1ccc([C]=O)cc1 + [N]=[N+]=[N-]; 330.3
C-H: [CH2]Oc1ccc(C(=O)N=[N+]=[N-])cc1 + hydrogen atom ([H]); 411.1
C-H: COc1[c]cc(C(=O)N=[N+]=[N-])cc1 + hydrogen atom ([H]); 472.5
C-H: COc1c[c]c(C(=O)N=[N+]=[N-])cc1 + hydrogen atom ([H]); 474.2